**Reaction enthalpies from bond strengths (calculated, gas phase, 298.15 K, bond dissociation enthalpies in kJ/mol, ±2 kJ/mol)**

NCc1c[nH]c(O)n1 + Cl → NC(Cl)c1c[nH]c(O)n1 + [H][H]: ΔH 52.4 kJ/mol
  broken: C-H in NCc1c[nH]c(O)n1 340.7, Cl-H in Cl 431.1
  formed: C-Cl in NC(Cl)c1c[nH]c(O)n1 284.0, H-H in [H][H] 435.4